## Electron affinities of radicals (computed, gas phase, 298.15 K, from a machine-learned potential, ±0.5 kcal/mol)

radical: anion, electron affinity (kcal/mol)
[CH2]C(=O)NCSCCO: [CH2-]C(=O)NCSCCO, 49.6
CC(=O)[N]CSCCO: CC(=O)[N-]CSCCO, 73.6
Cc1cocc1C[NH]: Cc1cocc1C[NH-], 23.1
[C]#Cc1ccc(CO)s1: [C-]#Cc1ccc(CO)s1, 74.8
C#Cc1ccc(C[O])s1: C#Cc1ccc(C[O-])s1, 57.7